Computed conformers of C=C[C@@H](OC/C=C/CN)C(=C)C (isolated molecules, atoms numbered as in the SMILES, hydrogens last, ±0.1 kcal/mol)

| conformer | shape | ΔE (kcal/mol) |
| --- | --- | --- |
| 1 | C1-C2-C3-O4 -3°; C2-C3-O4-C5 -172°; C3-O4-C5-C6 68°; O4-C5-C6-C7 -120°; C6-C7-C8-N9 118° | 0.00 |
| 2 | C1-C2-C3-O4 -4°; C2-C3-O4-C5 -171°; C3-O4-C5-C6 176°; O4-C5-C6-C7 124°; C6-C7-C8-N9 1° | 0.25 |
| 3 | C1-C2-C3-O4 2°; C2-C3-O4-C5 -160°; C3-O4-C5-C6 81°; O4-C5-C6-C7 8°; C6-C7-C8-N9 117° | 0.40 |
| 4 | C1-C2-C3-O4 1°; C2-C3-O4-C5 -160°; C3-O4-C5-C6 81°; O4-C5-C6-C7 6°; C6-C7-C8-N9 -6° | 0.53 |
| 5 | C1-C2-C3-O4 -3°; C2-C3-O4-C5 -170°; C3-O4-C5-C6 177°; O4-C5-C6-C7 123°; C6-C7-C8-N9 -5° | 0.83 |